Computed geometry and vibrations (gas phase, Å, at the energy minimum)

CN[C@@H]1CSC[C@@H](NC[C@@]23CCC[C@@H]2N3)[C@H]1N(C)C, C14H28N4S

47
C14H28N4S
C -2.425 2.650 -0.019
N -1.405 1.609 0.030
C -1.129 1.157 1.389
C -0.163 2.066 2.160
S 1.468 2.155 1.381
C 1.811 0.381 1.266
C 0.674 -0.343 0.554
N 1.083 -1.695 0.174
C 1.925 -1.753 -1.017
C 1.401 -1.043 -2.242
C -0.001 -1.322 -2.741
C -0.282 -0.221 -3.776
C 0.570 0.978 -3.323
C 1.743 0.356 -2.604
N 2.425 -0.769 -3.263
C -0.615 -0.300 1.391
N -0.456 -0.772 2.771
C -0.019 -2.160 2.849
C -1.691 -0.641 3.532
H -2.522 3.006 -1.042
H -3.384 2.229 0.281
H -2.216 3.514 0.624
H -0.545 1.983 -0.358
H -2.089 1.176 1.905
H -0.535 3.090 2.179
H -0.049 1.716 3.185
H 1.974 -0.036 2.258
H 2.735 0.302 0.694
H 0.439 0.229 -0.348
H 0.255 -2.260 0.027
H 2.911 -1.347 -0.789
H 2.076 -2.808 -1.256
H -0.697 -1.234 -1.902
H -0.106 -2.326 -3.157
H -1.340 0.027 -3.836
H 0.021 -0.547 -4.771
H 0.012 1.596 -2.616
H 0.869 1.617 -4.155
H 2.379 0.972 -1.981
H 2.051 -0.912 -4.195
H -1.377 -0.903 0.862
H 0.056 -2.441 3.898
H -0.734 -2.845 2.363
H 0.946 -2.287 2.373
H -2.549 -1.105 3.020
H -1.561 -1.138 4.491
H -1.931 0.400 3.735

Harmonic vibrations (cm^-1): 17, 40, 59, 71, 81, 93, 120, 150, 166, 180, 201, 208, 240, 251, 252, 269, 300, 317, 320, 332, 353, 364, 382, 409, 426, 442, 501, 511, 531, 592, 642, 649, 664, 706, 738, 753, 790, 813, 814, 840, 862, 864, 884, 897, 912, 941, 955, 956, 980, 996, 1028, 1029, 1044, 1054, 1070, 1072, 1078, 1096, 1113, 1124, 1131, 1134, 1157, 1162, 1164, 1169, 1185, 1188, 1190, 1211, 1227, 1252, 1257, 1270, 1272, 1293, 1296, 1299, 1315, 1323, 1329, 1334, 1347, 1368, 1371, 1375, 1388, 1403, 1435, 1446, 1448, 1449, 1462, 1464, 1480, 1489, 1491, 1496, 1497, 1500, 1502, 1504, 1506, 1518, 1520, 1528, 1532, 2889, 2922, 2938, 2978, 3030, 3042, 3043, 3044, 3056, 3058, 3068, 3070, 3075, 3077, 3086, 3088, 3089, 3092, 3115, 3116, 3120, 3126, 3131, 3158, 3169, 3486, 3501, 3512
Zero-point energy: 266.3 kcal/mol
Entropy at 298.15 K (vibrations below 60 cm^-1 counted as 60): 596.5 J/(mol K)
Rotational constants (GHz): 0.481, 0.260, 0.229

CN[C@@H]1CSC[C@@H]2S[C@@H](OC)C[C@@]21F, C9H16FNOS2

30
C9H16FNOS2
C 1.154 -2.813 -0.851
N 0.683 -1.526 -0.361
C 0.359 -0.590 -1.423
C 1.565 -0.064 -2.207
S 2.680 0.873 -1.143
C 1.502 2.181 -0.754
C 0.197 1.687 -0.146
S 0.386 1.054 1.540
C -1.174 0.064 1.445
O -2.204 0.576 2.242
C -1.942 0.433 3.622
C -1.640 0.103 -0.005
C -0.511 0.565 -0.908
F -1.060 1.146 -2.064
H 0.363 -3.284 -1.435
H 2.053 -2.763 -1.475
H 1.372 -3.457 -0.001
H 1.380 -1.104 0.242
H -0.293 -1.121 -2.125
H 1.240 0.566 -3.035
H 2.144 -0.889 -2.618
H 1.274 2.726 -1.672
H 2.001 2.868 -0.072
H -0.500 2.528 -0.127
H -0.910 -0.944 1.768
H -1.777 -0.617 3.881
H -2.813 0.804 4.153
H -1.064 1.016 3.913
H -2.436 0.844 -0.069
H -2.029 -0.865 -0.313

Harmonic vibrations (cm^-1): 50, 75, 105, 120, 135, 172, 184, 206, 231, 260, 270, 277, 307, 334, 351, 364, 420, 447, 486, 524, 564, 591, 657, 674, 709, 726, 770, 800, 830, 873, 901, 948, 971, 1020, 1025, 1049, 1059, 1077, 1129, 1139, 1152, 1167, 1172, 1182, 1184, 1203, 1228, 1232, 1259, 1269, 1296, 1302, 1314, 1332, 1347, 1355, 1372, 1404, 1453, 1463, 1470, 1476, 1480, 1499, 1504, 1508, 1517, 1532, 2987, 3004, 3023, 3038, 3051, 3061, 3063, 3068, 3068, 3074, 3110, 3120, 3123, 3131, 3150, 3499
Zero-point energy: 157.4 kcal/mol
Entropy at 298.15 K (vibrations below 60 cm^-1 counted as 60): 494.6 J/(mol K)
Rotational constants (GHz): 0.827, 0.423, 0.393

CN[C@@H]1CSS[C@@H]1[C@@H](CO)NC(=O)[C@H]1CCCCOC1, C13H24N2O3S2

44
C13H24N2O3S2
C 0.066 3.095 2.207
N -0.440 1.729 2.272
C -1.894 1.658 2.384
C -2.415 2.007 3.781
S -2.355 0.511 4.848
S -1.724 -0.809 3.364
C -2.412 0.251 2.056
C -2.125 -0.294 0.658
C -2.765 0.596 -0.410
O -2.976 -0.083 -1.623
N -0.695 -0.460 0.453
C -0.182 -1.260 -0.501
O -0.887 -1.913 -1.269
C 1.333 -1.251 -0.599
C 1.859 -2.547 -1.225
C 1.967 -2.561 -2.751
C 3.241 -1.893 -3.265
C 3.281 -0.386 -3.098
O 3.065 0.051 -1.764
C 1.711 0.019 -1.377
H -0.271 3.557 1.281
H 1.153 3.072 2.196
H -0.254 3.729 3.041
H -0.036 1.243 3.065
H -2.312 2.369 1.666
H -3.453 2.329 3.742
H -1.816 2.790 4.239
H -3.497 0.252 2.185
H -2.587 -1.281 0.575
H -2.126 1.476 -0.557
H -3.740 0.944 -0.059
H -2.321 -0.794 -1.688
H -0.106 0.182 0.968
H 1.741 -1.159 0.410
H 2.848 -2.748 -0.810
H 1.206 -3.358 -0.905
H 1.974 -3.601 -3.078
H 1.078 -2.110 -3.198
H 3.368 -2.107 -4.330
H 4.099 -2.329 -2.748
H 4.261 -0.004 -3.379
H 2.535 0.083 -3.751
H 1.535 0.893 -0.747
H 1.067 0.111 -2.259

Harmonic vibrations (cm^-1): 9, 26, 29, 40, 51, 66, 74, 102, 121, 149, 166, 168, 191, 208, 228, 253, 254, 272, 298, 318, 324, 343, 361, 387, 396, 454, 479, 510, 527, 529, 580, 590, 625, 647, 691, 705, 734, 752, 767, 785, 835, 855, 861, 877, 910, 919, 934, 949, 962, 998, 1012, 1021, 1026, 1064, 1071, 1090, 1092, 1115, 1120, 1128, 1150, 1153, 1167, 1176, 1180, 1209, 1213, 1224, 1248, 1256, 1270, 1279, 1290, 1297, 1303, 1307, 1336, 1342, 1356, 1366, 1371, 1379, 1390, 1400, 1402, 1411, 1416, 1429, 1462, 1478, 1482, 1489, 1491, 1492, 1498, 1502, 1507, 1515, 1519, 1525, 1562, 1702, 2977, 2995, 2998, 3006, 3024, 3040, 3042, 3043, 3047, 3052, 3054, 3062, 3069, 3071, 3074, 3085, 3087, 3096, 3098, 3130, 3133, 3498, 3506, 3632
Zero-point energy: 237.9 kcal/mol
Entropy at 298.15 K (vibrations below 60 cm^-1 counted as 60): 635.4 J/(mol K)
Rotational constants (GHz): 0.523, 0.141, 0.135

CN[C@@H]1CSS[C@@H]1[C@H](CO)NC(=O)[C@H]1CCCCOC1, C13H24N2O3S2

44
C13H24N2O3S2
C -1.379 2.191 4.889
N -0.893 1.734 3.599
C -0.199 0.458 3.645
C 1.136 0.488 4.434
S 2.558 0.357 3.295
S 1.492 0.956 1.638
C 0.069 -0.030 2.216
C -1.121 0.088 1.259
C -2.363 -0.570 1.823
O -2.054 -1.946 2.038
N -0.806 -0.524 -0.017
C -0.269 0.192 -1.039
O -0.143 1.406 -0.990
C 0.195 -0.616 -2.235
C -0.336 0.002 -3.531
C -0.090 -0.888 -4.750
C 1.290 -0.750 -5.396
C 2.425 -0.526 -4.407
O 2.325 -1.338 -3.248
C 1.724 -0.676 -2.155
H -0.606 2.292 5.660
H -2.126 1.487 5.259
H -1.863 3.158 4.767
H -0.283 2.425 3.178
H -0.869 -0.257 4.131
H 1.223 -0.353 5.121
H 1.209 1.413 5.003
H 0.403 -1.068 2.253
H -1.338 1.137 1.071
H -2.649 -0.075 2.751
H -3.172 -0.465 1.097
H -2.857 -2.407 2.284
H -0.802 -1.529 -0.061
H -0.190 -1.637 -2.159
H 0.094 0.996 -3.663
H -1.411 0.151 -3.411
H -0.846 -0.678 -5.508
H -0.240 -1.927 -4.450
H 1.295 0.093 -6.093
H 1.491 -1.645 -5.986
H 2.462 0.525 -4.104
H 3.379 -0.764 -4.878
H 2.021 -1.225 -1.261
H 2.111 0.344 -2.070

Harmonic vibrations (cm^-1): 13, 27, 32, 48, 60, 67, 87, 100, 121, 137, 148, 167, 178, 202, 218, 224, 233, 261, 271, 301, 308, 318, 336, 367, 392, 405, 460, 491, 515, 523, 526, 559, 577, 600, 654, 731, 739, 753, 760, 781, 806, 839, 858, 870, 895, 928, 937, 955, 969, 992, 1000, 1022, 1029, 1046, 1057, 1087, 1103, 1123, 1127, 1139, 1143, 1150, 1164, 1173, 1186, 1187, 1197, 1221, 1235, 1242, 1250, 1260, 1272, 1281, 1303, 1309, 1316, 1329, 1342, 1352, 1360, 1361, 1386, 1394, 1397, 1400, 1419, 1432, 1443, 1462, 1475, 1488, 1493, 1496, 1500, 1504, 1505, 1522, 1527, 1530, 1539, 1729, 2983, 3013, 3017, 3028, 3031, 3036, 3037, 3039, 3041, 3065, 3067, 3068, 3069, 3081, 3084, 3090, 3092, 3094, 3122, 3123, 3125, 3512, 3629, 3864
Zero-point energy: 237.4 kcal/mol
Entropy at 298.15 K (vibrations below 60 cm^-1 counted as 60): 644.7 J/(mol K)
Rotational constants (GHz): 0.538, 0.143, 0.127

CN[C@@H]1Cc2c(C)ccc(/C=C(\NO)c3cnccn3)c2SCN1, C17H21N5OS

45
C17H21N5OS
C -3.579 -3.295 3.046
N -2.517 -2.393 3.475
C -1.884 -1.687 2.379
C -0.590 -1.025 2.891
C 0.440 -0.791 1.818
C 1.559 -1.636 1.715
C 1.751 -2.809 2.639
C 2.519 -1.370 0.744
C 2.383 -0.302 -0.132
C 1.256 0.519 -0.086
C 1.084 1.627 -1.034
C 1.316 1.568 -2.362
N 1.870 0.452 -3.012
O 1.169 0.152 -4.223
C 1.109 2.752 -3.221
C 0.168 3.736 -2.892
N -0.002 4.835 -3.620
C 0.764 4.944 -4.708
C 1.665 3.952 -5.068
N 1.842 2.852 -4.336
C 0.287 0.262 0.905
S -1.155 1.291 0.969
C -2.481 0.030 0.737
N -2.873 -0.757 1.863
H -3.249 -4.012 2.284
H -4.398 -2.716 2.630
H -3.948 -3.846 3.908
H -1.814 -2.913 3.981
H -1.629 -2.360 1.543
H -0.858 -0.076 3.358
H -0.162 -1.658 3.667
H 1.864 -2.490 3.676
H 0.905 -3.496 2.597
H 2.645 -3.362 2.361
H 3.394 -2.004 0.677
H 3.167 -0.090 -0.847
H 0.750 2.571 -0.630
H 1.773 -0.384 -2.451
H 1.708 0.612 -4.876
H -0.473 3.617 -2.030
H 0.642 5.832 -5.312
H 2.257 4.041 -5.969
H -3.329 0.619 0.395
H -2.154 -0.620 -0.075
H -3.191 -0.173 2.628

Harmonic vibrations (cm^-1): 20, 27, 43, 56, 64, 73, 103, 108, 130, 160, 170, 180, 192, 202, 209, 231, 243, 268, 294, 302, 317, 337, 356, 377, 381, 419, 430, 440, 467, 479, 490, 512, 543, 550, 557, 607, 627, 653, 661, 675, 708, 753, 771, 776, 799, 805, 807, 819, 824, 829, 865, 874, 890, 924, 965, 974, 985, 990, 1019, 1032, 1035, 1044, 1058, 1067, 1073, 1086, 1137, 1140, 1162, 1169, 1179, 1183, 1196, 1205, 1212, 1220, 1265, 1279, 1282, 1304, 1312, 1318, 1321, 1328, 1380, 1385, 1387, 1396, 1416, 1426, 1454, 1455, 1459, 1470, 1485, 1493, 1497, 1501, 1504, 1506, 1509, 1516, 1532, 1573, 1603, 1622, 1633, 1675, 2919, 2979, 3032, 3052, 3062, 3094, 3099, 3106, 3126, 3126, 3148, 3173, 3178, 3185, 3189, 3197, 3199, 3515, 3534, 3546, 3785
Zero-point energy: 231.7 kcal/mol
Entropy at 298.15 K (vibrations below 60 cm^-1 counted as 60): 652.6 J/(mol K)
Rotational constants (GHz): 0.444, 0.110, 0.097

CN[C@@H]1Cc2c(ccc3[nH]ncc23)[C@H]1F, C11H12FN3

27
C11H12FN3
C 0.622 1.456 -3.609
N 0.554 0.122 -3.028
C -0.161 0.109 -1.768
C 0.589 0.822 -0.628
C 0.127 0.066 0.585
C -0.442 -1.141 0.237
C -0.939 -2.050 1.190
C -0.880 -1.745 2.534
C -0.298 -0.517 2.889
N -0.098 0.061 4.104
N 0.501 1.270 4.015
C 0.693 1.484 2.727
C 0.211 0.396 1.946
C -0.395 -1.308 -1.250
F -1.577 -1.836 -1.768
H 1.269 2.086 -3.001
H 1.056 1.397 -4.605
H -0.358 1.946 -3.682
H 0.073 -0.492 -3.674
H -1.161 0.565 -1.850
H 1.666 0.706 -0.775
H 0.369 1.888 -0.574
H -1.383 -2.981 0.864
H -1.266 -2.423 3.282
H -0.336 -0.296 5.009
H 1.163 2.396 2.404
H 0.403 -1.980 -1.574

Harmonic vibrations (cm^-1): 53, 85, 94, 162, 170, 214, 228, 246, 285, 306, 349, 400, 422, 465, 502, 526, 545, 560, 618, 670, 682, 735, 765, 808, 823, 844, 861, 893, 936, 963, 983, 1015, 1038, 1054, 1073, 1106, 1116, 1142, 1168, 1182, 1194, 1216, 1235, 1252, 1271, 1283, 1304, 1341, 1347, 1377, 1387, 1408, 1435, 1456, 1462, 1489, 1494, 1506, 1509, 1526, 1540, 1641, 1670, 2949, 2975, 3036, 3053, 3083, 3093, 3131, 3191, 3206, 3255, 3514, 3695
Zero-point energy: 138.1 kcal/mol
Entropy at 298.15 K (vibrations below 60 cm^-1 counted as 60): 456.8 J/(mol K)
Rotational constants (GHz): 1.230, 0.392, 0.304